Calculated proton affinities of COCC(C)(C)N (isolated molecules, 298.15 K, ±1.8 kJ/mol):

ion formed	atom	proton affinity (kJ/mol)
COCC(C)(C)[NH3+]	N	952.5